Calculated bond lengths and angles of NC[C@@H](CCO)[C@H]1CO1 (gas phase, atoms numbered as in the SMILES, hydrogens last)

bond: length (Å)
N1-C2: 1.467
C2-C3: 1.529
C3-C4: 1.532
C4-C5: 1.522
C5-O6: 1.410
C3-C7: 1.506
C7-C8: 1.461
C8-O9: 1.432
O9-C7: 1.427

angle: value (degrees)
N1-C2-C3: 111.7
C2-C3-C4: 115.6
C2-C3-C7: 108.3
C4-C3-C7: 108.6
C3-C4-C5: 117.0
C4-C5-O6: 114.1
C3-C7-C8: 122.1
C3-C7-O9: 116.2
C8-C7-O9: 59.5
C7-C8-O9: 59.1
C8-O9-C7: 61.4